Computed bond dissociation enthalpies of O=Cc1ccc(F)nn1 (gas phase, 298.15 K, ±2 kJ/mol)

{"bond": "C-H", "radicals_formed": "O=[C]c1ccc(F)nn1 + [H]", "bond_dissociation_enthalpy_kj_per_mol": 394.3}
{"bond": "C-C", "radicals_formed": "[CH]=O + Fc1cc[c]nn1", "bond_dissociation_enthalpy_kj_per_mol": 400.5}
{"bond": "C-H", "radicals_formed": "O=Cc1c[c]c(F)nn1 + [H]", "bond_dissociation_enthalpy_kj_per_mol": 476.2}
{"bond": "C-H", "radicals_formed": "O=Cc1[c]cc(F)nn1 + [H]", "bond_dissociation_enthalpy_kj_per_mol": 478.9}
{"bond": "C-F", "radicals_formed": "O=Cc1cc[c]nn1 + [F]", "bond_dissociation_enthalpy_kj_per_mol": 526.5}